## Tautomers (calculated, gas phase, 298.15 K, machine-learned potential, ±3 kJ/mol)

tautomer A	tautomer B	ΔH (A to B) (kJ/mol)	ΔG (A to B) (kJ/mol)	B at equilibrium (%)
CC(=O)Oc1cc([N+](=O)[O-])on1	C=C(O)Oc1cc([N+](=O)[O-])on1	99	103	<1
C=NOC(=O)CCF	C=NOC(O)=CCF	85	85	<1
CC(=O)OC(C#N)NC(=O)c1ccccc1	CC(=O)OC(C#N)N=C(O)c1ccccc1	45	47	<1
CC(=O)OC(C#N)NC(=O)c1ccccc1	C=C(O)OC(C#N)NC(=O)c1ccccc1	117	119	<1
CC(=O)OC(C#N)NC(=O)c1ccccc1	C=C(O)OC(C#N)N=C(O)c1ccccc1	162	165	<1
COC(=O)CC(=O)C=CS(C)=O	COC(=O)C=C(O)C=CS(C)=O	-21	-18	>99